**Conformers, calculated (isolated molecules, atoms numbered as in the SMILES, hydrogens last, machine-learned potential, ±0.004 eV)**

C[C@@]1(O)CCC[C@@H](F)CC1

| conformer | shape | energy above the lowest (eV) |
| --- | --- | --- |
| 1 | C1-C2-O3-H14 -54° | 0.000 |
| 2 | C1-C2-O3-H14 177° | 0.039 |
| 3 | C1-C2-O3-H14 54° | 0.055 |
| 4 | C1-C2-O3-H14 -56° | 0.075 |
| 5 | C1-C2-O3-H14 57° | 0.109 |

CS(=O)(=O)NC(=O)NCCO

| conformer | shape | energy above the lowest (eV) |
| --- | --- | --- |
| 1 | C1-S2-N5-C6 -67°; S2-N5-C6-O7 160°; N5-C6-N8-C9 -173°; C6-N8-C9-C10 83°; N8-C9-C10-O11 63°; hydrogen bond N8-H···O3 2.06 Å | 0.000 |
| 2 | C1-S2-N5-C6 67°; S2-N5-C6-O7 -159°; N5-C6-N8-C9 173°; C6-N8-C9-C10 161°; N8-C9-C10-O11 59°; hydrogen bond N8-H···O3 2.06 Å | 0.024 |
| 3 | C1-S2-N5-C6 69°; S2-N5-C6-O7 -164°; N5-C6-N8-C9 173°; C6-N8-C9-C10 163°; N8-C9-C10-O11 55°; hydrogen bond N8-H···O4 2.05 Å | 0.033 |
| 4 | C1-S2-N5-C6 -75°; S2-N5-C6-O7 167°; N5-C6-N8-C9 -171°; C6-N8-C9-C10 -84°; N8-C9-C10-O11 -62°; hydrogen bond N8-H···O4 2.00 Å | 0.038 |
| 5 | C1-S2-N5-C6 -69°; S2-N5-C6-O7 160°; N5-C6-N8-C9 -175°; C6-N8-C9-C10 80°; N8-C9-C10-O11 -179°; hydrogen bond N8-H···O4 2.01 Å | 0.048 |

O[C@@H]1C=C(C(F)F)C1

| conformer | shape | energy above the lowest (eV) |
| --- | --- | --- |
| 1 | H9-O1-C2-C3 48°; C3-C4-C5-F6 119° | 0.000 |
| 2 | H9-O1-C2-C3 -177°; C3-C4-C5-F6 117° | 0.034 |
| 3 | H9-O1-C2-C3 -81°; C3-C4-C5-F6 -124° | 0.048 |

OCc1nc2c(nc1[C@@H](O)CCc1ccccc1)NC2

| conformer | shape | energy above the lowest (eV) |
| --- | --- | --- |
| 1 | H21-O1-C2-C3 -2°; O1-C2-C3-N4 3°; N7-C8-C9-O10 -60°; C8-C9-O10-H25 49°; C8-C9-C11-C12 56°; hydrogen bond O1-H···N4 1.96 Å | 0.000 |
| 2 | H21-O1-C2-C3 12°; O1-C2-C3-N4 -9°; N7-C8-C9-O10 -33°; C8-C9-O10-H25 33°; C8-C9-C11-C12 173°; hydrogen bond O1-H···N4 2.00 Å; hydrogen bond O10-H···N7 2.12 Å | 0.013 |
| 3 | H21-O1-C2-C3 -51°; O1-C2-C3-N4 55°; N7-C8-C9-O10 132°; C8-C9-O10-H25 -59°; C8-C9-C11-C12 71° | 0.079 |
| 4 | H21-O1-C2-C3 2°; O1-C2-C3-N4 -1°; N7-C8-C9-O10 -26°; C8-C9-O10-H25 24°; C8-C9-C11-C12 -61°; hydrogen bond O1-H···N4 1.97 Å; hydrogen bond O10-H···N7 2.04 Å | 0.099 |
| 5 | H21-O1-C2-C3 63°; O1-C2-C3-N4 -107°; N7-C8-C9-O10 -39°; C8-C9-O10-H25 39°; C8-C9-C11-C12 177°; hydrogen bond O10-H···N7 2.13 Å | 0.108 |